Computed conformers of FC(F)(F)c1nccc(C2CCC2)n1 (gas phase, atoms numbered as in the SMILES, hydrogens last, from a machine-learned potential, ±0.1 kcal/mol)

conformer  shape                                 energy above the lowest (kcal/mol)
1          F1-C2-C5-N6 31°; C8-C9-C10-C11 -129°  0.00
2          F1-C2-C5-N6 8°; C8-C9-C10-C11 143°    1.01
3          F1-C2-C5-N6 31°; C8-C9-C10-C11 134°   1.03
4          F1-C2-C5-N6 90°; C8-C9-C10-C11 37°    1.12
5          F1-C2-C5-N6 90°; C8-C9-C10-C11 53°    1.28